Enthalpies of isomers, calculated (gas phase, 298.15 K)

**C9H17NO (±2 kJ/mol)**

| isomer | ΔH relative to the lowest isomer listed (kJ/mol) |
| --- | --- |
| CC(=O)N1CCCCCCC1 | 0.0 |
| NC[C@]12CCC[C@H]1CCCO2 | 40.0 |

**C5H6F2O2 (±0.8 kJ/mol)**

| isomer | ΔH relative to the lowest isomer listed (kJ/mol) |
| --- | --- |
| O=C(O)/C=C/CC(F)F | 0.0 |
| O=C(O)/C=C\CC(F)F | 2.1 |

**C15H19NO4 (±1.3 kJ/mol)**

| isomer | ΔH relative to the lowest isomer listed (kJ/mol) |
| --- | --- |
| O=C(O)[C@H]1CCC[C@H]1COCc1ccc(C#CCO)[nH]1 | 0.0 |
| O=C(O)[C@H]1CCC[C@@H]1COCc1ccc(C#CCO)[nH]1 | 3.1 |

**C15H25N5O3 (±1.4 kJ/mol)**

| isomer | ΔH relative to the lowest isomer listed (kJ/mol) |
| --- | --- |
| CCOCC(=O)N[C@H]1C[C@H](OC)[C@@](C)(NCc2cncnn2)C1 | 0.0 |
| CCOCC(=O)N[C@H]1C[C@@H](OC)[C@@](C)(NCc2cncnn2)C1 | 6.6 |
| CCOCC(=O)N[C@H]1C[C@H](OC)[C@](C)(NCc2cncnn2)C1 | 14.1 |
| CCOCC(=O)N[C@H]1C[C@@H](OC)[C@](C)(NCc2cncnn2)C1 | 17.6 |

**C16H26N2O4S (±1.4 kJ/mol)**

| isomer | ΔH relative to the lowest isomer listed (kJ/mol) |
| --- | --- |
| COC(=O)[C@]12C[C@@]1(NC(=O)N1CCC[C@@H]1CCO)CCCCS2 | 0.0 |
| COC(=O)[C@]12C[C@@]1(NC(=O)N1CCC[C@H]1CCO)CCCCS2 | 0.0 |
| COC(=O)[C@]12C[C@]1(NC(=O)N1CCC[C@H]1CCO)CCCCS2 | 48.1 |
| COC(=O)[C@]12C[C@]1(NC(=O)N1CCC[C@@H]1CCO)CCCCS2 | 69.1 |

**C14H22N2O4S (±1.3 kJ/mol)**

| isomer | ΔH relative to the lowest isomer listed (kJ/mol) |
| --- | --- |
| C#CN(C)[C@]12CCN[C@H]1C[C@@H](C(=O)OC)[C@@H](S(C)(=O)=O)C2 | 0.0 |
| C#CN(C)[C@]12CCN[C@H]1C[C@H](C(=O)OC)[C@@H](S(C)(=O)=O)C2 | 2.7 |
| C#CN(C)[C@]12CCN[C@H]1C[C@H](C(=O)OC)[C@H](S(C)(=O)=O)C2 | 4.6 |
| C#CN(C)[C@]12CCN[C@@H]1C[C@H](C(=O)OC)[C@@H](S(C)(=O)=O)C2 | 11.9 |

**C7H13NO (±0.8 kJ/mol)**

| isomer | ΔH relative to the lowest isomer listed (kJ/mol) |
| --- | --- |
| CC(C)/C=C/CC(N)=O | 0.0 |
| CC(C)/C=C\CC(N)=O | 4.5 |

**C5H10N2O3 (±0.8 kJ/mol)**

| isomer | ΔH relative to the lowest isomer listed (kJ/mol) |
| --- | --- |
| CO[C@]1(C=O)C[C@]1(N)NO | 0.0 |
| CO[C@]1(C=O)C[C@@]1(N)NO | 5.0 |